Bond dissociation enthalpy by substituent, calculated (gas phase, 298.15 K, ±0.6 kcal/mol):

substituent: molecule, product, bond dissociation enthalpy (kcal/mol)
mercapto: CC(=O)OCNC(=O)CS, CC(=O)OCNC(=O)[CH]S + [H], 85.0
propynyl: CC#CCC(=O)NCOC(C)=O, CC#C[CH]C(=O)NCOC(C)=O + [H], 85.4
amino: CC(=O)OCNC(=O)CN, CC(=O)OCNC(=O)[CH]N + [H], 85.5
ethynyl: C#CCC(=O)NCOC(C)=O, C#C[CH]C(=O)NCOC(C)=O + [H], 86.5
dimethylamino: CC(=O)OCNC(=O)CN(C)C, CC(=O)OCNC(=O)[CH]N(C)C + [H], 89.0
cyclopropyl: CC(=O)OCNC(=O)CC1CC1, CC(=O)OCNC(=O)[CH]C1CC1 + [H], 90.5
aminomethyl: CC(=O)OCNC(=O)CCN, CC(=O)OCNC(=O)[CH]CN + [H], 96.0
hydroxymethyl: CC(=O)OCNC(=O)CCO, CC(=O)OCNC(=O)[CH]CO + [H], 96.1

carbamoyl: CSCNC(=O)c1cccc(C(N)=O)c1, CSCNC(=O)c1[c]c(C(N)=O)ccc1 + [H], 110.0
isopropyl: CSCNC(=O)c1cccc(C(C)C)c1, CSCNC(=O)c1[c]c(C(C)C)ccc1 + [H], 110.1
methyl: CSCNC(=O)c1cccc(C)c1, CSCNC(=O)c1[c]c(C)ccc1 + [H], 110.6
methylthio: CSCNC(=O)c1cccc(SC)c1, CSCNC(=O)c1[c]c(SC)ccc1 + [H], 110.9
mercapto: CSCNC(=O)c1cccc(S)c1, CSCNC(=O)c1[c]c(S)ccc1 + [H], 111.3
ethynyl: C#Cc1cccc(C(=O)NCSC)c1, C#Cc1[c]c(C(=O)NCSC)ccc1 + [H], 111.9
trifluoromethyl: CSCNC(=O)c1cccc(C(F)(F)F)c1, CSCNC(=O)c1[c]c(C(F)(F)F)ccc1 + [H], 112.2
fluoro: CSCNC(=O)c1cccc(F)c1, CSCNC(=O)c1[c]c(F)ccc1 + [H], 113.5

acetamido: C=CCCC(=O)OC(=O)CNC(C)=O, C=CCCC(=O)OC(=O)[CH]NC(C)=O + [H], 82.9
4-chlorophenyl: C=CCCC(=O)OC(=O)Cc1ccc(Cl)cc1, C=CCCC(=O)OC(=O)[CH]c1ccc(Cl)cc1 + [H], 84.6
4-cyanophenyl: C=CCCC(=O)OC(=O)Cc1ccc(C#N)cc1, C=CCCC(=O)OC(=O)[CH]c1ccc(C#N)cc1 + [H], 85.3
phenyl: C=CCCC(=O)OC(=O)Cc1ccccc1, C=CCCC(=O)OC(=O)[CH]c1ccccc1 + [H], 86.4
2-hydroxyethyl: C=CCCC(=O)OC(=O)CCCO, C=CCCC(=O)OC(=O)[CH]CCO + [H], 93.4
difluoromethyl: C=CCCC(=O)OC(=O)CC(F)F, C=CCCC(=O)OC(=O)[CH]C(F)F + [H], 97.3
H: C=CCCC(=O)OC(C)=O, [CH2]C(=O)OC(=O)CCC=C + [H], 98.3